# Computed conformers (isolated molecules, atoms numbered as in the SMILES, hydrogens last, ±0.004 eV)

## C#CCC=C=CO

conformer  shape                                energy above the lowest (eV)
1          C2-C3-C4-C5 -124°; C5-C6-O7-H13 0°   0.000
2          C2-C3-C4-C5 127°; C5-C6-O7-H13 1°    0.009
3          C2-C3-C4-C5 126°; C5-C6-O7-H13 179°  0.093

## CO[C@@]1(C)[C@@H](O)CCC[C@H]1NN

conformer  shape                                                                                                                                                                                                                 energy above the lowest (eV)
1          C1-O2-C3-C4 70°; C3-C5-O6-H20 -45°; C9-C10-N11-N12 -59°; C10-N11-N12-H29 91°; O2 on C3 equatorial; C4 on C3 axial; O6 on C5 axial; N11 on C10 axial; hydrogen bond O6-H···O2 2.08 Å; hydrogen bond N11-H···O6 2.20 Å  0.000
2          C1-O2-C3-C4 -76°; C3-C5-O6-H20 37°; C9-C10-N11-N12 -147°; C10-N11-N12-H29 -166°; O2 on C3 equatorial; C4 on C3 axial; O6 on C5 axial; N11 on C10 axial; hydrogen bond N12-H···O2 2.04 Å                               0.027
3          C1-O2-C3-C4 -45°; C3-C5-O6-H20 176°; C9-C10-N11-N12 -150°; C10-N11-N12-H29 -95°; O2 on C3 axial; C4 on C3 equatorial; O6 on C5 equatorial; N11 on C10 equatorial                                                      0.154
4          C1-O2-C3-C4 52°; C3-C5-O6-H20 -48°; C9-C10-N11-N12 53°; C10-N11-N12-H29 -85°; O2 on C3 equatorial; C4 on C3 axial; O6 on C5 axial; N11 on C10 axial; hydrogen bond O6-H···O2 2.11 Å; hydrogen bond N12-H···O6 2.02 Å  0.183

## CO[C@@]1(C)[C@H](O)CCC[C@@H]1NN

conformer  shape                                                                                                                                                                                            energy above the lowest (eV)
1          C1-O2-C3-C4 172°; C3-C5-O6-H20 41°; C9-C10-N11-N12 77°; C10-N11-N12-H29 30°; O2 on C3 equatorial; C4 on C3 axial; O6 on C5 equatorial; N11 on C10 equatorial                                     0.000
2          C1-O2-C3-C4 -172°; C3-C5-O6-H20 33°; C9-C10-N11-N12 157°; C10-N11-N12-H29 -37°; O2 on C3 equatorial; C4 on C3 axial; O6 on C5 equatorial; N11 on C10 equatorial; hydrogen bond O6-H···O2 2.28 Å  0.065
3          C1-O2-C3-C4 19°; C3-C5-O6-H20 57°; C9-C10-N11-N12 68°; C10-N11-N12-H29 30°; O2 on C3 equatorial; C4 on C3 axial; O6 on C5 equatorial; N11 on C10 equatorial                                      0.073
4          C1-O2-C3-C4 41°; C3-C5-O6-H20 52°; C9-C10-N11-N12 67°; C10-N11-N12-H29 153°; O2 on C3 equatorial; C4 on C3 axial; O6 on C5 equatorial; N11 on C10 equatorial                                     0.083
5          C1-O2-C3-C4 30°; C3-C5-O6-H20 53°; C9-C10-N11-N12 135°; C10-N11-N12-H29 -34°; O2 on C3 equatorial; C4 on C3 axial; O6 on C5 equatorial; N11 on C10 equatorial                                    0.085

## CCOC(=O)[C@@H](N)C(F)(F)F

conformer  shape                                                                                     energy above the lowest (eV)
1          C1-C2-O3-C4 -82°; C2-O3-C4-O5 -4°; O3-C4-C6-N7 147°; C4-C6-N7-H18 48°; C4-C6-C8-F9 60°    0.000
2          C1-C2-O3-C4 -180°; C2-O3-C4-O5 -2°; O3-C4-C6-N7 148°; C4-C6-N7-H18 168°; C4-C6-C8-F9 60°  0.001
3          C1-C2-O3-C4 -81°; C2-O3-C4-O5 -5°; O3-C4-C6-N7 151°; C4-C6-N7-H18 -78°; C4-C6-C8-F9 -69°  0.033
4          C1-C2-O3-C4 -178°; C2-O3-C4-O5 -3°; O3-C4-C6-N7 152°; C4-C6-N7-H18 39°; C4-C6-C8-F9 171°  0.036
5          C1-C2-O3-C4 84°; C2-O3-C4-O5 0°; O3-C4-C6-N7 -40°; C4-C6-N7-H18 179°; C4-C6-C8-F9 55°     0.047

## CC(C)[C@@](N)(C#N)Cc1ccc(C(F)(F)F)cc1

conformer  shape                                                                                             energy above the lowest (eV)
1          C1-C2-C4-N5 -58°; C2-C4-N5-H26 64°; C2-C4-C8-C9 173°; C4-C8-C9-C10 -96°; C11-C12-C13-F14 -150°    0.000
2          C1-C2-C4-N5 -59°; C2-C4-N5-H26 -179°; C2-C4-C8-C9 -178°; C4-C8-C9-C10 -93°; C11-C12-C13-F14 -70°  0.026
3          C1-C2-C4-N5 60°; C2-C4-N5-H26 177°; C2-C4-C8-C9 177°; C4-C8-C9-C10 85°; C11-C12-C13-F14 89°       0.029
4          C1-C2-C4-N5 -179°; C2-C4-N5-H26 177°; C2-C4-C8-C9 48°; C4-C8-C9-C10 64°; C11-C12-C13-F14 -39°     0.076

## c1ccc2c([C@@H]3CO3)cccc2c1

conformer  shape              energy above the lowest (eV)
1          C4-C5-C6-C7 -103°  0.000
2          C4-C5-C6-C7 138°   0.046